**Conformers (calculated, gas phase, atoms numbered as in the SMILES, hydrogens last, machine-learned potential, ±0.4 kJ/mol)**

CO[C@H]1CCN(S(C)(=O)=O)C(=O)C1

conformer: shape | energy above the lowest (kJ/mol)
- 1: C1-O2-C3-C4 166°; C5-N6-S7-C8 106° | 0.00
- 2: C1-O2-C3-C4 166°; C5-N6-S7-C8 -135° | 2.46
- 3: C1-O2-C3-C4 69°; C5-N6-S7-C8 -134° | 3.15
- 4: C1-O2-C3-C4 172°; C5-N6-S7-C8 135° | 4.08
- 5: C1-O2-C3-C4 172°; C5-N6-S7-C8 -108° | 5.02

CC(=O)[C@H](O)CF

- 1: C1-C2-C4-O5 -179°; C2-C4-O5-H12 -1°; C2-C4-C6-F7 -71°; hydrogen bond O5-H···O3 1.96 Å | 0.00
- 2: C1-C2-C4-O5 177°; C2-C4-O5-H12 1°; C2-C4-C6-F7 48°; hydrogen bond O5-H···O3 1.98 Å | 0.61
- 3: C1-C2-C4-O5 -9°; C2-C4-O5-H12 -175°; C2-C4-C6-F7 -180° | 7.21
- 4: C1-C2-C4-O5 5°; C2-C4-O5-H12 -82°; C2-C4-C6-F7 70° | 7.92
- 5: C1-C2-C4-O5 -168°; C2-C4-O5-H12 -8°; C2-C4-C6-F7 -172°; hydrogen bond O5-H···O3 1.99 Å | 9.72

14
CC(=O)[C@H](O)CF conformer 1, 0.00 kJ/mol
C 1.0423 1.4295 -0.3848
C -0.3409 0.8575 -0.3523
O -1.3383 1.5488 -0.3325
C -0.5125 -0.6566 -0.3373
O -1.8723 -0.9841 -0.3389
C 0.1118 -1.2980 0.8944
F 1.4951 -1.2470 0.8155
H 1.5232 1.2650 0.5792
H 1.6508 0.9191 -1.1290
H 0.9895 2.4929 -0.5943
H -0.0136 -1.0639 -1.2236
H -2.3400 -0.1360 -0.3383
H -0.1941 -2.3403 0.9371
H -0.2010 -0.7871 1.8047

14
CC(=O)[C@H](O)CF conformer 2, 0.61 kJ/mol
C -1.4581 -0.5341 -0.8630
C -0.3357 -0.9282 0.0490
O -0.3830 -1.8970 0.7733
C 0.9203 -0.0627 0.0647
O 1.8212 -0.5338 1.0209
C 0.5805 1.3908 0.3150
F -0.2813 1.4963 1.3948
H -1.9571 0.3404 -0.4437
H -2.1697 -1.3497 -0.9401
H -1.0841 -0.2640 -1.8498
H 1.3654 -0.1213 -0.9387
H 1.4021 -1.3119 1.4143
H 0.0895 1.8375 -0.5497
H 1.4900 1.9377 0.5529

14
CC(=O)[C@H](O)CF conformer 3, 7.21 kJ/mol
C 0.0131 -0.3744 -1.9824
C 0.6173 0.2763 -0.7756
O 1.3959 1.2022 -0.8384
C 0.2341 -0.2657 0.5959
O -0.8143 -1.2007 0.4630
C -0.1665 0.8799 1.4977
F -0.4985 0.3464 2.7394
H 0.2492 -1.4378 -1.9855
H 0.3935 0.1077 -2.8766
H -1.0725 -0.3023 -1.9342
H 1.1291 -0.7415 1.0122
H -1.0814 -1.4574 1.3494
H 0.6516 1.5824 1.6248
H -1.0505 1.3850 1.1104

14
CC(=O)[C@H](O)CF conformer 4, 7.92 kJ/mol
C 0.5465 -1.1681 -1.4160
C 0.4957 0.2217 -0.8576
O 0.5471 1.2163 -1.5449
C 0.3671 0.3929 0.6615
O 0.4307 -0.8170 1.3806
C -0.8977 1.1543 0.9802
F -1.9758 0.3175 0.6855
H 1.3341 -1.7426 -0.9323
H 0.7017 -1.1183 -2.4886
H -0.3949 -1.6764 -1.2013
H 1.2188 0.9993 0.9737
H -0.4412 -1.2202 1.3510
H -0.9521 1.3923 2.0400
H -0.9800 2.0483 0.3680

O=C(N[C@]1(O)CNc2nnoc21)[C@@H]1CCCCO1

- 1: O1-C2-N3-C4 9°; C2-N3-C4-O5 -53°; N3-C4-O5-H20 51°; O1-C2-C13-C14 -59°; C2 on C13 equatorial; hydrogen bond O5-H···O1 1.94 Å | 0.00
- 2: O1-C2-N3-C4 -1°; C2-N3-C4-O5 53°; N3-C4-O5-H20 -53°; O1-C2-C13-C14 -60°; C2 on C13 equatorial; hydrogen bond O5-H···O1 1.98 Å | 2.08
- 3: O1-C2-N3-C4 16°; C2-N3-C4-O5 -57°; N3-C4-O5-H20 50°; O1-C2-C13-C14 -27°; C2 on C13 axial; hydrogen bond O5-H···O1 1.94 Å | 4.34
- 4: O1-C2-N3-C4 16°; C2-N3-C4-O5 -57°; N3-C4-O5-H20 51°; O1-C2-C13-C14 -25°; C2 on C13 axial; hydrogen bond O5-H···O1 1.95 Å | 9.88

C#C[C@H]1CCN(Br)C1

conformer: shape; energy above the lowest (kJ/mol)
- 1: differs in other angles; 0.00
- 2: differs in other angles; 3.22
- 3: differs in other angles; 5.48

16
C#C[C@H]1CCN(Br)C1 conformer 1, 0.00 kJ/mol
C -1.3676 -1.3015 2.4555
C -0.5563 -0.8650 1.6779
C 0.4092 -0.3299 0.7258
C 0.3710 -1.0213 -0.6710
C 0.1732 0.1298 -1.6590
N 0.7674 1.2533 -0.9244
Br 0.3196 2.8973 -1.7340
C 0.1611 1.1527 0.4050
H -2.0783 -1.6880 3.1427
H 1.4083 -0.4325 1.1462
H 1.3099 -1.5366 -0.8547
H -0.4375 -1.7445 -0.7340
H -0.8926 0.3014 -1.8474
H 0.6836 -0.0078 -2.6084
H 0.6438 1.8341 1.0998
H -0.9149 1.3586 0.3800

16
C#C[C@H]1CCN(Br)C1 conformer 2, 3.22 kJ/mol
C 1.1532 2.7163 -0.9234
C 0.6578 1.6178 -0.8935
C 0.0609 0.2875 -0.8462
C 0.9989 -0.7607 -0.1769
C 0.1070 -1.4548 0.8457
N -0.7395 -0.3357 1.2684
Br -2.1857 -0.9389 2.3181
C -1.2252 0.2344 0.0079
H 1.5899 3.6834 -0.9478
H -0.1786 -0.0164 -1.8646
H 1.8159 -0.2494 0.3244
H 1.4155 -1.4552 -0.9021
H -0.4845 -2.2532 0.3810
H 0.6460 -1.8604 1.6976
H -1.6716 1.2093 0.1802
H -1.9599 -0.4240 -0.4688

16
C#C[C@H]1CCN(Br)C1 conformer 3, 5.48 kJ/mol
C -0.8775 -2.6989 -0.9673
C -0.2731 -1.6697 -0.7976
C 0.4584 -0.4256 -0.5861
C -0.4122 0.8381 -0.8019
C -0.0366 1.7334 0.3776
N 0.2620 0.8391 1.5095
Br -1.4007 0.1593 2.1811
C 0.9956 -0.2620 0.8661
H -1.4133 -3.6038 -1.1116
H 1.3050 -0.4125 -1.2732
H -1.4659 0.5738 -0.7539
H -0.2185 1.3081 -1.7634
H -0.7942 2.4603 0.6530
H 0.9001 2.2614 0.1785
H 2.0354 0.0682 0.8322
H 0.9356 -1.1692 1.4570